Bond dissociation enthalpy by substituent (calculated, gas phase, 298.15 K, machine-learned potential, ±0.5 kcal/mol)

substituent: molecule, product, bond dissociation enthalpy (kcal/mol)
- benzyl: NCNCCc1ccccc1, [NH]CN + [CH2]Cc1ccccc1, 83.3
- formyl: NCNCC=O, [NH]CN + [CH2]C=O, 75.4
- tert-butyl: CC(C)(C)CNCN, [CH2]C(C)(C)C + [NH]CN, 82.6
- trifluoromethyl: NCNCC(F)(F)F, [NH]CN + [CH2]C(F)(F)F, 84.2
- dimethylamino: CN(C)CNCN, [CH2]N(C)C + [NH]CN, 77.1
- H: CNCN, [CH3] + [NH]CN, 80.7
- hydroxymethyl: NCNCCO, [NH]CN + [CH2]CO, 84.7
- methyl: CCNCN, [CH2]C + [NH]CN, 81.5
- cyclopropyl: NCNCC1CC1, [NH]CN + [CH2]C1CC1, 79.5
- methoxycarbonyl: COC(=O)CNCN, [CH2]C(=O)OC + [NH]CN, 78.7
- fluoro: NCNCF, [NH]CN + [CH2]F, 92.1
- methylsulfonyl: CS(=O)(=O)CNCN, [CH2]S(C)(=O)=O + [NH]CN, 86.7
- phenyl: NCNCc1ccccc1, [NH]CN + [CH2]c1ccccc1, 69.5
- hydroxy: NCNCO, [NH]CN + [CH2]O, 84.2
- vinyl: C=CCNCN, [CH2]C=C + [NH]CN, 66.9
- acetoxy: CC(=O)OCNCN, [CH2]OC(C)=O + [NH]CN, 87.5
- cyano: N#CCNCN, [CH2]C#N + [NH]CN, 74.9
- ethynyl: C#CCNCN, C#C[CH2] + [NH]CN, 70.2
- amino: NCNCN, [CH2]N + [NH]CN, 77.7
- carboxy: NCNCC(=O)O, [NH]CN + [CH2]C(=O)O, 78.7
- carbamoyl: NCNCC(N)=O, [NH]CN + [CH2]C(N)=O, 80.2
- mercapto: NCNCS, [NH]CN + [CH2]S, 77.4
- isopropyl: CC(C)CNCN, [CH2]C(C)C + [NH]CN, 81.9
- bromo: NCNCBr, [NH]CN + [CH2]Br, 87.5
- acetyl: CC(=O)CNCN, [CH2]C(C)=O + [NH]CN, 77.9
- nitro: NCNC[N+](=O)[O-], [NH]CN + [CH2][N+](=O)[O-], 87.4
- methoxy: COCNCN, [CH2]OC + [NH]CN, 84.0
- methylthio: CSCNCN, [CH2]SC + [NH]CN, 76.4
- acetamido: CC(=O)NCNCN, [CH2]NC(C)=O + [NH]CN, 79.3
- aminomethyl: NCCNCN, [CH2]CN + [NH]CN, 83.0
- chloro: NCNCCl, [NH]CN + [CH2]Cl, 85.8
- ethyl: CCCNCN, [CH2]CC + [NH]CN, 81.7

- 4-aminophenyl: Nc1ccc(CC(N)(O)Br)cc1, [CH2]c1ccc(N)cc1 + N[C](O)Br, 74.4
- chloro: NC(O)(Br)CCl, N[C](O)Br + [CH2]Cl, 82.7
- 2-hydroxyethyl: NC(O)(Br)CCCO, N[C](O)Br + [CH2]CCO, 91.5
- cyano: N#CCC(N)(O)Br, [CH2]C#N + N[C](O)Br, 76.5
- isopropenyl: C=C(C)CC(N)(O)Br, [CH2]C(=C)C + N[C](O)Br, 71.8
- H: CC(N)(O)Br, [CH3] + N[C](O)Br, 86.3
- vinyl: C=CCC(N)(O)Br, [CH2]C=C + N[C](O)Br, 72.5
- bromo: NC(O)(Br)CBr, N[C](O)Br + [CH2]Br, 83.8